## Vibrations of C=C[C@H](S)OC/C=C\C(C)(C)C, C10H18OS (computed, isolated molecules, harmonic)

Harmonic vibrations (cm^-1): 23, 50, 53, 97, 125, 142, 216, 222, 228, 257, 263, 278, 298, 300, 324, 367, 379, 389, 429, 440, 522, 568, 617, 675, 712, 741, 751, 897, 911, 949, 950, 950, 961, 969, 989, 1005, 1015, 1031, 1050, 1055, 1093, 1103, 1156, 1239, 1249, 1259, 1283, 1301, 1319, 1321, 1369, 1381, 1401, 1403, 1427, 1446, 1446, 1485, 1492, 1493, 1504, 1511, 1515, 1525, 1689, 1699, 2700, 3010, 3026, 3029, 3033, 3059, 3100, 3103, 3105, 3106, 3110, 3121, 3126, 3128, 3152, 3161, 3184, 3259
Zero-point energy: 162.7 kcal/mol
Entropy at 298.15 K (vibrations below 60 cm^-1 counted as 60): 503.0 J/(mol K)
Rotational constants (GHz): 1.450, 0.405, 0.366